Geometry, computed (gas phase, Å, at the energy minimum)

30
C12H11ClN4O2
O -0.670 1.470 3.948
N -0.659 -2.347 0.271
C 1.264 -1.364 -2.735
C 1.118 0.367 1.594
H -2.342 0.111 1.822
H -1.507 0.762 -0.358
C 1.207 0.340 -0.766
H 0.087 2.630 -0.654
C -0.457 -1.464 0.988
C 0.025 2.106 0.296
C 0.648 -3.240 -3.710
H -0.023 -2.736 -1.753
N 0.504 -2.509 -2.585
C -0.224 -0.333 1.894
H 1.928 -0.358 1.561
H 0.217 2.828 1.094
O -2.364 2.502 2.911
C 1.334 -0.374 -1.736
N 1.103 1.111 0.339
H -2.326 3.014 3.729
C 1.820 -1.499 -3.987
H -0.183 -0.729 2.909
Cl 2.859 -0.382 -4.750
C -1.398 0.659 1.785
H 1.308 1.069 2.405
H -2.130 2.197 0.454
C -1.338 1.451 0.472
H 0.167 -4.192 -3.849
N 1.436 -2.654 -4.591
C -1.404 1.565 2.999
SMILES: N#C[C@H]1CN(C#Cc2[nH]cnc2Cl)CC[C@@H]1C(=O)O